# Vibrations (calculated, isolated molecules, harmonic)

## CS(=O)(=O)c1cccc(/N=C/c2nccc3cncnc23)c1, C15H12N4O2S

Frequencies (harmonic, cm-1): 9, 27, 35, 51, 84, 105, 136, 158, 171, 186, 216, 220, 259, 263, 306, 314, 321, 389, 416, 434, 439, 473, 488, 498, 530, 535, 546, 575, 583, 614, 672, 692, 701, 709, 777, 807, 824, 829, 830, 845, 903, 916, 929, 947, 948, 975, 979, 989, 1004, 1007, 1009, 1015, 1062, 1087, 1098, 1113, 1118, 1178, 1184, 1194, 1248, 1268, 1291, 1300, 1333, 1337, 1351, 1366, 1379, 1384, 1417, 1430, 1451, 1459, 1463, 1472, 1506, 1511, 1592, 1620, 1621, 1636, 1650, 1680, 3059, 3101, 3156, 3166, 3176, 3184, 3194, 3198, 3200, 3201, 3207, 3216
Zero-point energy: 661 kJ/mol
Entropy at 298.15 K (vibrations below 60 cm^-1 counted as 60): 577.7 J/(mol K)
Rotational constants (GHz): 0.530, 0.116, 0.102

## CS(=O)(=O)c1cccc(/N=N/c2cccc3ncnnc23)n1, C13H10N6O2S

Frequencies (harmonic, cm-1): 14, 29, 43, 56, 78, 107, 121, 150, 178, 197, 205, 221, 246, 280, 297, 315, 324, 374, 408, 436, 455, 468, 496, 506, 533, 542, 570, 581, 594, 641, 664, 692, 705, 750, 781, 784, 815, 835, 845, 862, 925, 938, 948, 956, 971, 978, 985, 1006, 1007, 1014, 1024, 1081, 1094, 1100, 1146, 1158, 1173, 1198, 1206, 1253, 1271, 1282, 1312, 1317, 1348, 1378, 1412, 1442, 1450, 1455, 1464, 1466, 1472, 1515, 1537, 1555, 1612, 1614, 1623, 1649, 3064, 3170, 3187, 3197, 3202, 3208, 3213, 3218, 3225, 3228
Zero-point energy: 595 kJ/mol
Entropy at 298.15 K (vibrations below 60 cm^-1 counted as 60): 577.1 J/(mol K)
Rotational constants (GHz): 0.761, 0.102, 0.092

## CS(=O)(=O)c1cccc(N[C@H]2C[C@H]3C[C@]32C(=O)O)c1, C13H15NO4S

Frequencies (harmonic, cm-1): 20, 26, 40, 63, 83, 111, 123, 167, 187, 197, 214, 244, 252, 278, 302, 320, 352, 398, 400, 429, 436, 476, 498, 510, 539, 576, 599, 609, 627, 683, 702, 716, 738, 755, 778, 806, 831, 863, 868, 894, 919, 923, 958, 974, 978, 1000, 1002, 1009, 1027, 1049, 1084, 1098, 1106, 1115, 1126, 1157, 1184, 1197, 1199, 1240, 1257, 1271, 1282, 1296, 1342, 1349, 1352, 1357, 1367, 1376, 1442, 1453, 1459, 1463, 1487, 1503, 1520, 1542, 1630, 1651, 1791, 3057, 3059, 3088, 3127, 3141, 3166, 3176, 3184, 3192, 3211, 3216, 3216, 3241, 3617, 3774
Zero-point energy: 704 kJ/mol
Entropy at 298.15 K (vibrations below 60 cm^-1 counted as 60): 564.7 J/(mol K)
Rotational constants (GHz): 0.770, 0.162, 0.151

## CS(=O)(=O)c1cccc(N[C@H]2C[C@@H]3C[C@@]32C(=O)O)c1, C13H15NO4S

Frequencies (harmonic, cm-1): 27, 36, 51, 56, 81, 115, 120, 152, 186, 204, 218, 248, 262, 299, 308, 318, 340, 400, 438, 439, 452, 498, 509, 541, 549, 573, 582, 607, 642, 678, 699, 701, 758, 775, 796, 808, 854, 865, 885, 895, 909, 940, 954, 974, 976, 981, 992, 1009, 1018, 1041, 1076, 1091, 1100, 1122, 1146, 1181, 1185, 1186, 1195, 1244, 1248, 1275, 1294, 1310, 1319, 1348, 1350, 1361, 1375, 1384, 1448, 1458, 1462, 1464, 1478, 1498, 1506, 1542, 1626, 1653, 1782, 2983, 3059, 3068, 3126, 3142, 3166, 3176, 3177, 3198, 3214, 3217, 3219, 3238, 3564, 3776
Zero-point energy: 705 kJ/mol
Entropy at 298.15 K (vibrations below 60 cm^-1 counted as 60): 563.1 J/(mol K)
Rotational constants (GHz): 0.769, 0.168, 0.146

## CS(=O)(=O)c1cccc(N/C=N\O)c1SC[C@](O)(F)n1ccnn1, C12H14FN5O4S2

Frequencies (harmonic, cm-1): 23, 32, 36, 45, 48, 69, 84, 86, 100, 118, 139, 160, 188, 194, 209, 232, 245, 258, 274, 309, 315, 323, 352, 354, 360, 379, 407, 439, 480, 503, 523, 533, 548, 554, 560, 597, 616, 625, 641, 659, 714, 729, 742, 751, 765, 771, 786, 802, 810, 880, 887, 887, 906, 918, 949, 951, 964, 978, 986, 998, 1051, 1065, 1068, 1096, 1134, 1135, 1158, 1189, 1201, 1211, 1239, 1260, 1277, 1290, 1305, 1322, 1326, 1335, 1343, 1352, 1360, 1364, 1431, 1433, 1454, 1456, 1465, 1482, 1504, 1527, 1533, 1614, 1632, 1724, 3060, 3091, 3161, 3165, 3182, 3199, 3215, 3231, 3248, 3283, 3314, 3541, 3565, 3859
Zero-point energy: 725 kJ/mol
Entropy at 298.15 K (vibrations below 60 cm^-1 counted as 60): 666.5 J/(mol K)
Rotational constants (GHz): 0.239, 0.186, 0.125